# Enthalpies of isomers, computed (isolated molecules, 298.15 K, ±0.3 kcal/mol)

## C13H15NO2

isomer	enthalpy above the lowest of these (kcal/mol)
COc1ccc([C@@H]2C(=O)N[C@@H]2C2CC2)cc1	0.0
COc1ccc([C@@H]2C(=O)N[C@H]2C2CC2)cc1	0.0

## C14H25N4O4P

isomer	enthalpy above the lowest of these (kcal/mol)
CCO[C@@H](CO)c1cnnc([C@@H](O)C(=O)C[P@@](C)CN(C)C)n1	0.0
CCO[C@@H](CO)c1cnnc([C@H](O)C(=O)C[P@@](C)CN(C)C)n1	1.8
CCO[C@@H](CO)c1cnnc([C@@H](O)C(=O)C[P@](C)CN(C)C)n1	1.5
CCO[C@@H](CO)c1cnnc([C@H](O)C(=O)C[P@](C)CN(C)C)n1	1.8

## C11H19N3O2S2

isomer	enthalpy above the lowest of these (kcal/mol)
N[C@@H](c1ncns1)[C@H](O)[C@@H]1C[C@@H](CCO)CCS1	0.7
N[C@@H](c1ncns1)[C@@H](O)[C@H]1C[C@H](CCO)CCS1	0.0
N[C@@H](c1ncns1)[C@@H](O)[C@@H]1C[C@H](CCO)CCS1	0.6

## C10H19NO

isomer	enthalpy above the lowest of these (kcal/mol)
CC(C)(C)[C@@H]1CCC[C@H]1C(N)=O	0.0
CC(C)(C)[C@@H]1CCC[C@@H]1C(N)=O	2.9